## Conformers (calculated, gas phase, atoms numbered as in the SMILES, hydrogens last, ±0.4 kJ/mol)

### CN(C)COCF

| conformer | shape | energy above the lowest (kJ/mol) |
| --- | --- | --- |
| 1 | C1-N2-C4-O5 166°; N2-C4-O5-C6 -70°; C4-O5-C6-F7 -73° | 0.00 |
| 2 | C1-N2-C4-O5 -171°; N2-C4-O5-C6 59°; C4-O5-C6-F7 -94° | 6.87 |
| 3 | C1-N2-C4-O5 69°; N2-C4-O5-C6 -164°; C4-O5-C6-F7 -70° | 9.51 |
| 4 | C1-N2-C4-O5 -64°; N2-C4-O5-C6 179°; C4-O5-C6-F7 -179° | 16.92 |

17
CN(C)COCF conformer 1, 0.00 kJ/mol
C -0.27 0.03 -1.90
N -0.03 0.34 -0.50
C -0.64 1.60 -0.14
C -0.49 -0.73 0.34
O 0.00 -0.59 1.66
C 1.35 -0.84 1.76
F 1.61 -2.19 1.64
H -1.34 -0.07 -2.13
H 0.14 0.83 -2.52
H 0.23 -0.90 -2.17
H -0.47 1.80 0.92
H -0.19 2.41 -0.72
H -1.72 1.60 -0.32
H -0.18 -1.68 -0.09
H -1.58 -0.73 0.46
H 1.67 -0.53 2.75
H 1.91 -0.34 0.96

17
CN(C)COCF conformer 2, 6.87 kJ/mol
C 0.22 0.95 1.69
N 0.24 0.10 0.51
C 1.60 -0.13 0.06
C -0.56 0.68 -0.53
O -0.75 -0.20 -1.62
C -1.35 -1.40 -1.30
F -0.40 -2.37 -1.05
H 0.79 0.47 2.48
H 0.66 1.94 1.51
H -0.80 1.08 2.04
H 1.60 -0.80 -0.79
H 2.11 0.80 -0.22
H 2.17 -0.60 0.87
H -0.10 1.57 -0.98
H -1.53 0.95 -0.10
H -1.91 -1.73 -2.17
H -1.97 -1.32 -0.41

17
CN(C)COCF conformer 3, 9.51 kJ/mol
C -1.49 -0.42 0.85
N -0.38 0.51 0.79
C 0.33 0.57 2.05
C 0.52 0.18 -0.27
O -0.14 0.42 -1.51
C 0.48 -0.17 -2.58
F 1.69 0.45 -2.85
H -2.02 -0.41 -0.09
H -1.16 -1.44 1.07
H -2.17 -0.10 1.64
H -0.36 0.88 2.83
H 0.76 -0.41 2.34
H 1.14 1.29 1.99
H 0.83 -0.89 -0.25
H 1.41 0.80 -0.19
H -0.16 -0.04 -3.44
H 0.71 -1.22 -2.39

17
CN(C)COCF conformer 4, 16.92 kJ/mol
C -0.70 -1.32 -1.21
N 0.52 -0.64 -0.81
C 0.81 0.49 -1.68
C 0.54 -0.30 0.56
O -0.50 0.65 0.87
C -0.50 0.97 2.22
F -1.51 1.86 2.42
H -0.58 -1.69 -2.23
H -0.86 -2.18 -0.56
H -1.58 -0.68 -1.17
H 0.94 0.13 -2.70
H 0.02 1.25 -1.68
H 1.75 0.96 -1.36
H 1.51 0.14 0.81
H 0.38 -1.20 1.16
H 0.44 1.46 2.51
H -0.69 0.09 2.84

### CN(C)COC[Si](C)(C)C

| conformer | shape | energy above the lowest (kJ/mol) |
| --- | --- | --- |
| 1 | C1-N2-C4-O5 64°; N2-C4-O5-C6 180°; C4-O5-C6-Si7 -180°; O5-C6-Si7-C8 60° | 0.00 |
| 2 | C1-N2-C4-O5 -170°; N2-C4-O5-C6 69°; C4-O5-C6-Si7 -175°; O5-C6-Si7-C8 62° | 2.33 |
| 3 | C1-N2-C4-O5 63°; N2-C4-O5-C6 108°; C4-O5-C6-Si7 -168°; O5-C6-Si7-C8 -57° | 5.69 |

### CN(C)COCc1ccccc1

| conformer | shape | energy above the lowest (kJ/mol) |
| --- | --- | --- |
| 1 | C1-N2-C4-O5 62°; N2-C4-O5-C6 176°; C4-O5-C6-C7 -72°; O5-C6-C7-C8 -45° | 0.00 |
| 2 | C1-N2-C4-O5 -64°; N2-C4-O5-C6 180°; C4-O5-C6-C7 178°; O5-C6-C7-C8 -33° | 2.66 |
| 3 | C1-N2-C4-O5 64°; N2-C4-O5-C6 180°; C4-O5-C6-C7 178°; O5-C6-C7-C8 -67° | 3.35 |
| 4 | C1-N2-C4-O5 171°; N2-C4-O5-C6 -67°; C4-O5-C6-C7 -180°; O5-C6-C7-C8 -43° | 4.90 |

### COC(=O)COCC(=O)OC

| conformer | shape | energy above the lowest (kJ/mol) |
| --- | --- | --- |
| 1 | C1-O2-C3-O4 0°; O2-C3-C5-O6 174°; C3-C5-O6-C7 73°; C5-O6-C7-C8 74°; O6-C7-C8-O9 -7° | 0.00 |
| 2 | C1-O2-C3-O4 -1°; O2-C3-C5-O6 171°; C3-C5-O6-C7 73°; C5-O6-C7-C8 73°; O6-C7-C8-O9 -10° | 0.08 |
| 3 | C1-O2-C3-O4 0°; O2-C3-C5-O6 173°; C3-C5-O6-C7 75°; C5-O6-C7-C8 80°; O6-C7-C8-O9 176° | 5.36 |
| 4 | C1-O2-C3-O4 0°; O2-C3-C5-O6 175°; C3-C5-O6-C7 73°; C5-O6-C7-C8 170°; O6-C7-C8-O9 -176° | 9.97 |
| 5 | C1-O2-C3-O4 0°; O2-C3-C5-O6 -10°; C3-C5-O6-C7 180°; C5-O6-C7-C8 -74°; O6-C7-C8-O9 3° | 9.98 |